Relaxed molecules: calculated positions (Å); atoms in the order of the SMILES, hydrogens last

**C/N=C(/C=O)CC1CCC1**

atom,x (Å),y (Å),z (Å)
C1,1.001,2.079,-1.888
N2,0.738,0.730,-2.346
C3,-0.097,-0.011,-1.724
C4,-0.228,-1.379,-2.317
O5,-0.951,-2.238,-1.870
C6,-0.897,0.297,-0.490
C7,-0.066,0.103,0.769
C8,-0.769,0.193,2.141
C9,0.145,-0.951,2.631
C10,0.385,-1.327,1.152
H11,0.887,2.753,-2.736
H12,2.044,2.131,-1.577
H13,0.371,2.421,-1.067
H14,0.405,-1.537,-3.203
H15,-1.285,1.316,-0.533
H16,-1.748,-0.385,-0.462
H17,0.802,0.768,0.754
H18,-1.805,-0.137,2.062
H19,-0.737,1.144,2.670
H20,1.051,-0.561,3.092
H21,-0.290,-1.704,3.281
H22,1.383,-1.645,0.857
H23,-0.341,-2.060,0.803

**C#CC/C=C/C=C/C=C\C=O**

atom,x (Å),y (Å),z (Å)
C1,2.865,3.167,-0.681
C2,2.217,2.674,-1.569
C3,1.427,2.070,-2.637
C4,0.496,0.982,-2.183
C5,0.347,0.560,-0.921
C6,-0.570,-0.495,-0.553
C7,-0.741,-0.939,0.710
C8,-1.676,-1.996,1.021
C9,-1.943,-2.525,2.234
C10,-1.311,-2.105,3.485
O11,-1.579,-2.605,4.559
H12,3.442,3.607,0.093
H13,2.101,1.668,-3.397
H14,0.848,2.851,-3.138
H15,-0.092,0.519,-2.968
H16,0.934,1.019,-0.133
H17,-1.151,-0.949,-1.350
H18,-0.162,-0.485,1.504
H19,-2.215,-2.398,0.169
H20,-2.671,-3.319,2.331
H21,-0.562,-1.300,3.426

**C/C=C\CN=[N+]=[N-]**

atom,x (Å),y (Å),z (Å)
C1,-0.106,-0.106,1.783
C2,0.146,-1.079,0.677
C3,0.556,-0.811,-0.567
C4,0.809,0.552,-1.127
N5,-0.294,0.995,-2.023
N6,-1.399,0.968,-1.478
N7,-2.460,0.972,-1.072
H8,-1.140,-0.181,2.120
H9,0.076,0.925,1.492
H10,0.526,-0.332,2.642
H11,-0.028,-2.121,0.924
H12,0.667,-1.633,-1.263
H13,1.689,0.554,-1.762
H14,0.957,1.296,-0.345

**C=CCBC[SiH3]**

atom,x (Å),y (Å),z (Å)
C1,-0.277,2.256,-1.575
C2,-0.709,1.329,-0.720
C3,-0.342,1.260,0.728
B4,0.559,0.053,1.180
C5,1.078,-1.029,0.211
Si6,-0.167,-2.439,0.181
H7,-0.561,2.235,-2.617
H8,0.369,3.061,-1.251
H9,-1.357,0.542,-1.092
H10,0.186,2.173,1.030
H11,-1.243,1.247,1.355
H12,0.804,-0.040,2.348
H13,2.013,-1.492,0.533
H14,1.163,-0.685,-0.822
H15,-1.510,-1.944,-0.185
H16,-0.254,-3.081,1.507
H17,0.248,-3.449,-0.812

**CC(=O)CCC=C=CC#N**

atom,x (Å),y (Å),z (Å)
C1,0.697,-1.337,-1.846
C2,0.196,-1.407,-0.429
O3,0.815,-1.963,0.450
C4,-1.147,-0.752,-0.164
C5,-1.393,-0.452,1.303
C6,-0.533,0.662,1.840
C7,0.419,1.234,1.160
C8,1.394,1.754,0.446
C9,1.178,2.873,-0.420
N10,1.023,3.766,-1.143
H11,1.558,-1.986,-1.972
H12,-0.091,-1.610,-2.547
H13,0.980,-0.306,-2.065
H14,-1.907,-1.444,-0.537
H15,-1.232,0.151,-0.772
H16,-2.438,-0.183,1.457
H17,-1.199,-1.347,1.897
H18,-0.717,1.001,2.854
H19,2.395,1.345,0.489

**O[C@H]1C[C@@H]1c1ccncc1**

atom,x (Å),y (Å),z (Å)
O1,1.238,0.506,2.961
C2,1.286,0.258,1.587
C3,1.496,-1.142,1.099
C4,0.129,-0.504,1.029
C5,-0.488,-0.091,-0.257
C6,-1.504,0.866,-0.266
C7,-2.068,1.247,-1.474
N8,-1.700,0.749,-2.660
C9,-0.734,-0.169,-2.644
C10,-0.106,-0.617,-1.485
H11,2.136,0.490,3.298
H12,1.679,1.067,0.983
H13,2.052,-1.278,0.184
H14,1.636,-1.905,1.850
H15,-0.567,-0.830,1.790
H16,-1.845,1.312,0.658
H17,-2.856,1.990,-1.496
H18,-0.447,-0.574,-3.606
H19,0.661,-1.376,-1.550